# Computed bonds broken and formed (gas phase, 298.15 K, bond dissociation enthalpies in kJ/mol, ±2 kJ/mol)

Nc1ccc(CC(O)O)cc1 + Cl → Nc1ccc(C(Cl)C(O)O)cc1 + [H][H]: ΔH 66.9 kJ/mol
  broken: C-H in Nc1ccc(CC(O)O)cc1 393.6, Cl-H in Cl 431.1
  formed: C-Cl in Nc1ccc(C(Cl)C(O)O)cc1 322.4, H-H in [H][H] 435.4